Electron affinities of radicals, computed (isolated molecules, 298.15 K, from a machine-learned potential, ±1.9 kJ/mol)

radical: anion; electron affinity (kJ/mol)
[NH]C1CCC1Cl: [NH-]C1CCC1Cl; 126.4
[O]Nc1ccncn1: [O-]Nc1ccncn1; 173.8
CC([CH]C=O)CF: CC([CH-]C=O)CF; 189.7
CCC(=C=O)CCC[O]: CCC(=C=O)CCC[O-]; 209.5
O[N]c1ccncn1: O[N-]c1ccncn1; 225.6
[C]#CCCCN=O: [C-]#CCCCN=O; 310.2